**Conformers (computed, gas phase, atoms numbered as in the SMILES, hydrogens last, ±0.4 kJ/mol)**

N#C[C@@H]1CNCN1C(=O)N(/C=N/O)C1CCCCC1:

conformer: shape | relative energy (kJ/mol)
1: C6-N7-C8-O9 -148°; N7-C8-N10-C11 40°; C8-N10-C11-N12 176°; C11-N12-O13-H27 179°; C8-N10-C14-C15 51°; N10 on C14 equatorial | 0.00
2: C6-N7-C8-O9 -9°; N7-C8-N10-C11 -61°; C8-N10-C11-N12 1°; C11-N12-O13-H27 170°; C8-N10-C14-C15 77°; N10 on C14 equatorial | 2.00
3: C6-N7-C8-O9 137°; N7-C8-N10-C11 -28°; C8-N10-C11-N12 174°; C11-N12-O13-H27 180°; C8-N10-C14-C15 110°; N10 on C14 equatorial | 6.30
4: C6-N7-C8-O9 138°; N7-C8-N10-C11 165°; C8-N10-C11-N12 169°; C11-N12-O13-H27 179°; C8-N10-C14-C15 134°; N10 on C14 equatorial | 9.78
5: C6-N7-C8-O9 170°; N7-C8-N10-C11 77°; C8-N10-C11-N12 -6°; C11-N12-O13-H27 -167°; C8-N10-C14-C15 -171°; N10 on C14 equatorial | 11.39

N#C[C@@H]1CNCN1C(=O)N(/C=N\O)C1CCCCC1:

1: C6-N7-C8-O9 137°; N7-C8-N10-C11 -33°; C8-N10-C11-N12 126°; C11-N12-O13-H27 -179°; C8-N10-C14-C15 -155°; N10 on C14 equatorial | 0.00
2: C6-N7-C8-O9 -7°; N7-C8-N10-C11 38°; C8-N10-C11-N12 36°; C11-N12-O13-H27 -174°; C8-N10-C14-C15 147°; N10 on C14 equatorial | 0.34
3: C6-N7-C8-O9 -16°; N7-C8-N10-C11 -54°; C8-N10-C11-N12 -21°; C11-N12-O13-H27 -172°; C8-N10-C14-C15 -46°; N10 on C14 equatorial | 3.73
4: C6-N7-C8-O9 156°; N7-C8-N10-C11 127°; C8-N10-C11-N12 -43°; C11-N12-O13-H27 175°; C8-N10-C14-C15 67°; N10 on C14 equatorial | 5.78
5: C6-N7-C8-O9 136°; N7-C8-N10-C11 -27°; C8-N10-C11-N12 139°; C11-N12-O13-H27 -179°; C8-N10-C14-C15 145°; N10 on C14 equatorial | 6.35

N#C[C@@H]1CNCN[C@@H]1OC(=O)C1CCCC1:

1: N7-C8-O9-C10 75°; C8-O9-C10-O11 -5°; O9-C10-C12-C13 -72°; C2 on C3 equatorial; O9 on C8 axial | 0.00
2: N7-C8-O9-C10 72°; C8-O9-C10-O11 -1°; O9-C10-C12-C13 -157°; C2 on C3 equatorial; O9 on C8 axial | 1.39
3: N7-C8-O9-C10 161°; C8-O9-C10-O11 -2°; O9-C10-C12-C13 -74°; C2 on C3 axial; O9 on C8 equatorial | 7.37
4: N7-C8-O9-C10 71°; C8-O9-C10-O11 0°; O9-C10-C12-C13 75°; C2 on C3 equatorial; O9 on C8 axial | 10.90